Calculated geometry (isolated molecules, Å, at the energy minimum)

29
C10H18O
H -2.899 2.230 0.795
C -1.883 2.058 1.145
H 1.975 -2.973 -1.170
H 3.467 -2.241 -0.552
C -1.837 -1.137 -0.110
C -0.894 3.244 1.140
C -0.729 -0.182 0.390
C 2.489 -2.022 -0.988
H 0.287 -0.447 -1.508
H -0.750 3.793 2.068
H 2.188 -0.220 0.109
H -0.498 -2.836 0.229
H -1.130 3.948 0.344
C 1.674 -1.173 -0.039
H -0.492 -0.405 1.436
H 0.724 1.833 1.566
O 2.638 -1.299 -2.206
H 0.948 2.594 -0.023
C 0.263 -0.932 -0.530
H -2.355 -0.707 -0.968
H -1.147 1.519 -0.829
H 1.637 -1.677 0.932
H 3.114 -1.849 -2.828
C 0.209 2.257 0.701
H -1.919 1.581 2.126
C -0.906 1.299 0.216
H -0.870 -2.650 -1.496
H -2.574 -1.489 0.609
C -0.731 -2.117 -0.558

Structure: OCC[C@H]1CC[C@@H]1C1CCC1

36
C15H18O3
H 0.977 -3.030 -1.371
C 1.592 -1.575 0.030
C 2.455 0.265 1.250
C -3.042 -0.368 -1.278
H 0.817 2.139 3.671
C -0.774 -0.294 -2.075
C -4.680 1.193 -1.957
H 1.550 -1.515 -2.105
H 1.931 0.719 3.905
H -0.799 0.642 2.435
C 3.644 1.146 1.027
O 1.604 -2.285 1.003
H 5.117 1.995 -0.201
C -0.443 -1.410 -1.321
H -4.539 1.007 -3.023
O 2.072 -0.320 -0.010
H -4.094 2.065 -1.662
H -3.494 -1.942 0.094
O -4.330 0.059 -1.190
C 0.969 -1.945 -1.292
C -2.721 -1.490 -0.510
H 3.951 0.819 -1.030
H -1.192 -2.862 0.074
H -5.730 1.378 -1.758
C 1.290 1.033 1.804
C 4.270 1.328 -0.133
H 0.338 -0.764 2.674
H 3.977 1.671 1.914
C -1.436 -2.000 -0.533
H 0.981 1.872 1.194
C 1.178 1.195 3.294
H 2.711 -0.544 1.937
H -2.288 1.099 -2.669
C 0.218 0.302 2.559
C -2.066 0.232 -2.066
H -0.016 0.184 -2.682

Structure: C=C[C@H](OC(=O)Cc1ccc(OC)cc1)C1CC1

21
C7H8F3N3
C -1.848 -0.525 -0.985
H -2.724 0.302 2.605
H -1.659 -0.749 -2.027
C -2.454 0.064 1.585
H 1.631 2.283 0.247
C 0.618 -0.645 -0.512
C -1.120 -0.098 1.237
H -3.981 -0.436 -1.228
H 0.691 -0.590 -1.602
N 1.335 1.601 -0.436
H -0.341 0.021 1.977
C -0.801 -0.402 -0.082
C -3.153 -0.346 -0.538
N 1.528 0.309 0.119
N -3.470 -0.056 0.725
H 1.895 1.716 -1.276
F 3.395 -0.222 -1.141
H 0.922 -1.646 -0.206
F 3.022 -1.277 0.698
F 3.636 0.793 0.736
C 2.879 -0.098 0.104

Structure: NN(Cc1ccncc1)C(F)(F)F